**Computed electron affinities of radicals (gas phase, 298.15 K, ±2 kJ/mol)**

{"radical": "C#CC1C[C](S(C)(=O)=O)CCC1Cl", "anion": "C#CC1C[C-](S(C)(=O)=O)CCC1Cl", "electron_affinity_kj_per_mol": 214.1}
{"radical": "C#CC1CC(S([CH2])(=O)=O)CCC1Cl", "anion": "C#CC1CC(S([CH2-])(=O)=O)CCC1Cl", "electron_affinity_kj_per_mol": 243.1}
{"radical": "[C]#CC1CC(S(C)(=O)=O)CCC1Cl", "anion": "[C-]#CC1CC(S(C)(=O)=O)CCC1Cl", "electron_affinity_kj_per_mol": 351.0}